## Enthalpies of isomers (calculated, gas phase, 298.15 K, from a machine-learned potential, ±0.2 kcal/mol)

### C9H15BrClNO

| isomer | enthalpy above the lowest of these (kcal/mol) |
| --- | --- |
| COC[C@@H]1CC[C@H]2C[C@@H](Cl)[C@@]2(Br)N1 | 0.0 |
| COC[C@@H]1CC[C@@H]2C[C@@H](Cl)[C@]2(Br)N1 | 0.8 |
| COC[C@@H]1CC[C@H]2C[C@@H](Cl)[C@]2(Br)N1 | 9.6 |
| COC[C@@H]1CC[C@@H]2C[C@@H](Cl)[C@@]2(Br)N1 | 12.3 |

### C5H7NO3

| isomer | enthalpy above the lowest of these (kcal/mol) |
| --- | --- |
| NC(=O)/C=C/OCC=O | 0.0 |
| NC(=O)/C=C\OCC=O | 2.5 |

### C14H15NO

| isomer | enthalpy above the lowest of these (kcal/mol) |
| --- | --- |
| Nc1ccc([C@@H]2CC[C@H]2c2ccco2)cc1 | 0.0 |
| Nc1ccc([C@@H]2CC[C@@H]2c2ccco2)cc1 | 1.7 |